Calculated positions (Å), relaxed molecules. Atoms in the order of the SMILES, hydrogens last

Positions:
C1 -2.455 1.083 1.855
C2 -1.388 1.234 0.808
O3 -1.035 2.358 0.434
C4 -0.791 0.032 0.265
C5 0.192 0.113 -0.667
O6 0.649 1.261 -1.141
C7 0.867 -1.076 -1.265
C8 2.278 -1.238 -0.750
O9 2.720 -0.755 0.256
O10 2.992 -2.046 -1.558
H11 -3.259 0.449 1.480
H12 -2.036 0.594 2.735
H13 -2.846 2.058 2.127
H14 -1.117 -0.935 0.614
H15 0.144 1.970 -0.662
H16 0.324 -1.989 -1.027
H17 0.900 -0.978 -2.349
H18 3.864 -2.134 -1.154

SMILES: CC(=O)/C=C(\O)CC(=O)O

Positions:
C1 -2.723 2.037 0.261
C2 -2.457 0.596 -0.169
C3 -2.079 -0.285 0.974
O4 -3.160 -0.497 1.791
C5 -0.885 -0.847 1.218
C6 0.347 -0.678 0.435
C7 0.768 0.552 -0.077
C8 1.941 0.669 -0.811
C9 2.749 -0.443 -1.043
N10 3.900 -0.341 -1.830
C11 2.355 -1.672 -0.512
C12 1.179 -1.781 0.213
H13 -3.509 2.072 1.012
H14 -3.036 2.639 -0.591
H15 -1.829 2.490 0.689
H16 -3.366 0.180 -0.607
H17 -1.678 0.556 -0.927
H18 -2.883 -1.039 2.534
H19 -0.821 -1.532 2.059
H20 0.184 1.440 0.120
H21 2.238 1.636 -1.199
H22 4.307 0.579 -1.844
H23 4.597 -1.038 -1.626
H24 2.970 -2.547 -0.678
H25 0.891 -2.746 0.608

SMILES: CC/C(O)=C\c1ccc(N)cc1